Bond dissociation enthalpies, calculated (gas phase, 298.15 K, ±0.5 kcal/mol)

**CC#CCSC(=O)CN(C)C**

bond	radicals formed	bond dissociation enthalpy (kcal/mol)
C-S	[CH2]C#CC + CN(C)CC(=O)[S]	60.3
C-C	CC#CCS[C]=O + [CH2]N(C)C	74.6
C-N	[CH2]C(=O)SCC#CC + C[N]C	74.7
C-S	CC#CC[S] + CN(C)C[C]=O	75.4
C-N	CC#CCSC(=O)C[N]C + methyl radical, [CH3]	79.3
C-H	CC#CCSC(=O)[CH]N(C)C + hydrogen atom, [H]	80.2
C-H	CC#C[CH]SC(=O)CN(C)C + hydrogen atom, [H]	84.2
C-H	[CH2]C#CCSC(=O)CN(C)C + hydrogen atom, [H]	91.2
C-H	[CH2]N(C)CC(=O)SCC#CC + hydrogen atom, [H]	94.5
C-C	[C]#CC + [CH2]SC(=O)CN(C)C	118.4
C-C	methyl radical, [CH3] + [C]#CCSC(=O)CN(C)C	126.1

**CC(=O)NC1CC(C(=O)O)CO1**

bond	radicals formed	bond dissociation enthalpy (kcal/mol)
C-C	methyl radical, [CH3] + O=[C]NC1CC(C(=O)O)CO1	88.4
C-C	CC(=O)NC1C[CH]CO1 + O=[C]O	92.3
C-H	CC(=O)NC1C[C](C(=O)O)CO1 + hydrogen atom, [H]	92.8
C-H	CC(=O)NC1CC(C(=O)O)[CH]O1 + hydrogen atom, [H]	92.9
C-H	CC(=O)N[C]1CC(C(=O)O)CO1 + hydrogen atom, [H]	95.4
C-N	CC([NH])=O + O=C(O)C1C[CH]OC1	96.7
C-N	acetyl radical, C[C]=O + [NH]C1CC(C(=O)O)CO1	97.3
C-H	[CH2]C(=O)NC1CC(C(=O)O)CO1 + hydrogen atom, [H]	98.4
C-H	CC(=O)NC1[CH]C(C(=O)O)CO1 + hydrogen atom, [H]	99.1
N-H	CC(=O)[N]C1CC(C(=O)O)CO1 + hydrogen atom, [H]	108.3
C-O	CC(=O)NC1CC([C]=O)CO1 + hydroxyl radical, [OH]	110.9
O-H	CC(=O)NC1CC(C([O])=O)CO1 + hydrogen atom, [H]	111.1